Conformers, calculated (gas phase, atoms numbered as in the SMILES, hydrogens last, ±0.1 kcal/mol):

FC=C=CCC(F)(F)F

{"conformer": "1", "shape": "C3-C4-C5-C6 -118°; C4-C5-C6-F7 -178°", "energy_above_the_lowest_kcal_per_mol": 0.00}
{"conformer": "2", "shape": "C3-C4-C5-C6 122°; C4-C5-C6-F7 58°", "energy_above_the_lowest_kcal_per_mol": 0.25}

FCC=C=CCc1ccc(C(F)(F)F)cc1

{"conformer": "1", "shape": "F1-C2-C3-C4 -122°; C4-C5-C6-C7 5°; C5-C6-C7-C8 84°; C9-C10-C11-F12 78°", "energy_above_the_lowest_kcal_per_mol": 0.00}
{"conformer": "2", "shape": "F1-C2-C3-C4 115°; C4-C5-C6-C7 107°; C5-C6-C7-C8 -73°; C9-C10-C11-F12 159°", "energy_above_the_lowest_kcal_per_mol": 0.40}
{"conformer": "3", "shape": "F1-C2-C3-C4 -117°; C4-C5-C6-C7 -115°; C5-C6-C7-C8 -91°; C9-C10-C11-F12 33°", "energy_above_the_lowest_kcal_per_mol": 0.45}
{"conformer": "4", "shape": "F1-C2-C3-C4 -119°; C4-C5-C6-C7 119°; C5-C6-C7-C8 -69°; C9-C10-C11-F12 143°", "energy_above_the_lowest_kcal_per_mol": 0.53}
{"conformer": "5", "shape": "F1-C2-C3-C4 -3°; C4-C5-C6-C7 119°; C5-C6-C7-C8 97°; C9-C10-C11-F12 149°", "energy_above_the_lowest_kcal_per_mol": 1.72}